**Computed acidities of N#CC(Br)CO (isolated molecules, 298.15 K, from a machine-learned potential, ±0.018 eV)**

ion formed,atom,deprotonation enthalpy (eV)
N#CC(Br)C[O-],O,15.302
N#C[C-](Br)CO,C,15.304